**Bond strengths of CCC=Cc1cccc(OC)c1 (calculated, isolated molecules, 298.15 K, from a machine-learned potential, ±0.5 kcal/mol)**

bond: radicals formed; bond dissociation enthalpy (kcal/mol)
C-O: CCC=Cc1cccc([O])c1 + methyl radical, [CH3]; 64.8
C-C: methyl radical, [CH3] + [CH2]C=Cc1cccc(OC)c1; 70.5
C-H: C[CH]C=Cc1cccc(OC)c1 + hydrogen atom, [H]; 80.9
C-H: [CH2]Oc1cccc(C=CCC)c1 + hydrogen atom, [H]; 97.5
C-C: ethyl radical, [CH2]C + [CH]=Cc1cccc(OC)c1; 100.1
C-H: [CH2]CC=Cc1cccc(OC)c1 + hydrogen atom, [H]; 101.6
C-O: CCC=Cc1c[c]ccc1 + methoxy radical, C[O]; 101.7
C-H: CCC=[C]c1cccc(OC)c1 + hydrogen atom, [H]; 103.2
C-H: CC[C]=Cc1cccc(OC)c1 + hydrogen atom, [H]; 107.7
C-H: CCC=Cc1[c]c(OC)ccc1 + hydrogen atom, [H]; 112.0
C-H: CCC=Cc1c[c]cc(OC)c1 + hydrogen atom, [H]; 112.4
C-H: CCC=Cc1cc[c]c(OC)c1 + hydrogen atom, [H]; 113.0
C-H: CCC=Cc1[c]ccc(OC)c1 + hydrogen atom, [H]; 113.1
C-C: [CH]=CCC + COc1c[c]ccc1; 116.8